Geometry, calculated (gas phase, Å, at the energy minimum):

21
C7H10O4
O 1.1703 1.5165 2.5574
C 3.4209 2.1675 2.0006
O -1.4529 -1.5470 0.2811
H -4.3865 -2.1878 -2.2023
H -3.7306 -2.3220 -0.4774
C -1.5282 -0.7390 -0.8509
H -1.3756 -2.4577 -0.0196
H 0.1281 0.2052 0.9990
H -1.6893 0.2743 -0.4724
H -2.5143 -0.7345 -2.8081
H 4.1983 1.4082 1.9484
O -0.3257 -0.7492 -1.5996
O 2.0344 0.9621 0.5479
C 0.7480 -0.1197 -1.0423
C -3.6271 -1.9303 -1.4795
C 0.8511 0.3181 0.2106
H 3.6172 2.8967 1.2176
C -2.6072 -1.1436 -1.8111
H 3.4315 2.6466 2.9724
H 1.5546 0.0025 -1.7489
C 2.0828 1.5328 1.7771
SMILES: C=C[C@@H](O)O/C=C/OC(C)=O

21
C7H10O4
C 0.6979 0.8119 3.0048
O 0.3055 -1.0307 -0.6807
C -1.9703 -1.0009 -1.1786
H 1.9337 -0.8467 -1.9863
C 1.5925 -0.7086 -0.9676
H 3.4586 -0.0568 -0.2199
C -3.0175 -0.1832 -1.1524
O 0.4772 1.5062 0.7169
H -2.9291 0.8383 -1.4926
H -2.0480 -2.0294 -0.8495
O -0.4776 0.7728 -1.9118
H 0.0403 1.6416 3.2359
H -0.3567 1.2031 -1.0525
H -0.3827 -1.0834 -2.6226
O 2.0279 -0.0447 1.2842
H 0.1986 -0.1272 3.2379
C 2.4148 -0.2441 -0.0345
H -3.9783 -0.5218 -0.7944
C -0.6191 -0.5847 -1.6764
H 1.6084 0.8613 3.5958
C 1.0239 0.8269 1.5444
SMILES: C=C[C@@H](O)O/C=C\OC(C)=O

24
C10H12O2
H 2.2924 0.7993 1.7187
C -0.6982 -0.7300 -0.0512
H -2.9215 -3.0001 1.1091
C -1.5768 0.1714 -0.6445
C 2.7107 0.5467 -0.4037
C -2.9469 -0.0857 -0.6039
C -3.4412 -1.2201 0.0217
H -0.4848 -2.5555 1.0382
C -2.5510 -2.1119 0.6173
O 0.6584 -0.5826 -0.0469
H 0.8611 0.5994 -1.7286
C 1.0986 1.8206 0.1930
C -1.1872 -1.8715 0.5840
H -3.6255 0.6165 -1.0671
O 3.3521 -0.6862 -0.2875
H -4.5041 -1.4100 0.0483
H 1.1735 2.7285 -0.4032
H 2.7329 -1.2790 0.1490
C 1.1962 0.5606 -0.6918
H 3.1648 2.2052 1.0664
H 0.2286 1.8801 0.8408
H 3.2346 1.1179 -1.1687
C 2.4476 1.4216 0.8397
H -1.2143 1.0648 -1.1289
SMILES: O[C@@H]1CC[C@@H]1Oc1ccccc1

24
C10H12O2
O 0.2627 -0.8244 -0.8293
H 0.3110 -1.3408 1.1793
O -1.9008 0.0911 1.7809
H -0.4126 -3.5927 0.3925
C 2.0554 2.1267 -1.8989
C 0.8561 0.3987 -0.7272
C 2.1250 2.8842 -0.7302
H -1.8277 0.9807 1.4294
C 0.9165 1.1467 0.4460
H 2.4950 2.5007 -2.8129
C -1.7593 -0.8224 0.7216
C -0.9988 -2.7232 0.1137
H -1.8986 -2.4746 2.0991
C -0.3642 -1.3461 0.3196
H 2.6151 3.8464 -0.7314
C 1.5566 2.3866 0.4322
H 1.6037 2.9610 1.3470
H -1.3441 -2.8226 -0.9132
C 1.4278 0.8925 -1.9013
H 1.3671 0.2923 -2.7975
H -2.2784 -0.4847 -0.1797
C -2.1367 -2.2680 1.0572
H -3.1507 -2.5887 0.8405
H 0.4799 0.7806 1.3626
SMILES: O[C@@H]1CC[C@H]1Oc1ccccc1

28
C10H16N2
C 1.6674 -0.8378 -0.8950
H -1.9989 -1.4320 0.0208
H 1.0844 1.6362 0.2113
H 1.7602 0.7981 1.6159
H -0.6730 1.1155 3.4293
N -0.1887 -0.7750 0.6656
C -0.3731 0.5160 1.3840
H 1.7788 -0.4914 -4.2665
H -0.6566 -0.2241 -3.9081
H -1.6956 2.2211 1.4394
C -0.5886 0.1913 2.8574
C 0.2993 -0.6786 -0.6816
H -1.4938 -0.3934 2.9959
C 2.2005 -0.7606 -2.1765
H 2.3016 -1.0275 -0.0408
H -1.4073 1.6113 -0.1881
H -1.0541 -2.5455 0.7436
C -0.5311 -0.4592 -1.7830
N -1.3584 -1.5828 0.7937
C 0.8961 1.3478 1.2442
H -1.5973 -0.3327 -1.6495
C 1.3680 -0.5414 -3.2683
H -2.4834 0.7341 0.9216
C -0.0000 -0.3947 -3.0665
H 0.2561 -0.3809 3.2393
C -1.5634 1.3142 0.8492
H 0.7868 2.2570 1.8346
H 3.2644 -0.8848 -2.3218
SMILES: CC(C)(C)N(N)c1ccccc1

33
C13H17NOS
H -2.1964 2.0224 3.3594
S 4.2564 -1.7615 0.6916
C -1.6229 2.1240 2.4392
O -1.4733 1.5617 0.1660
C 0.5669 0.1001 -1.2903
C -0.6482 0.7423 -1.8940
H -2.3953 0.3412 1.5304
H -0.4196 1.7732 -2.1649
C -1.8249 0.7498 -0.9316
H 4.1679 -3.6843 -0.7609
H 1.9862 -2.9657 -0.8436
C 0.7705 -1.2809 -1.3510
C -2.3183 1.4119 1.3006
H 1.3767 1.9230 -0.5217
C 2.8182 -1.1223 -0.0871
H -2.7124 1.1362 -1.4417
H 3.3430 0.8739 0.5146
H -1.5243 3.1841 2.2069
H 3.2781 -3.9677 0.7625
H -4.2178 1.4414 0.2445
C 2.6210 0.2631 -0.0112
C -3.7080 1.9705 1.0477
C 1.5176 0.8542 -0.6002
C 1.8819 -1.8950 -0.7603
H -0.6292 1.7091 2.5957
H -4.3164 1.8775 1.9468
H -2.0446 -0.2708 -0.5949
C -0.1860 -2.1103 -2.0280
H 5.0486 -3.9570 0.7506
H -3.6397 3.0255 0.7823
H -0.9457 0.2160 -2.8016
C 4.1580 -3.5132 0.3132
N -0.9680 -2.7726 -2.5687
SMILES: CSc1ccc(CCOC(C)C)c(C#N)c1